Computed proton affinities (gas phase, 298.15 K, from a machine-learned potential, ±2 kJ/mol):

C=Cc1ccc2nc(C(=O)OC)[nH]c2c1:

ion formed,atom,proton affinity (kJ/mol)
C=Cc1ccc2[nH+]c(C(=O)OC)[nH]c2c1,N,954
C=Cc1ccc2nc(C(=[OH+])OC)[nH]c2c1,O,872
C=Cc1ccc2nc(C(=O)[OH+]C)[nH]c2c1,O,800

C=Cc1ccc2nc(C(C)(C)C)[nH]c2c1:

ion formed,atom,proton affinity (kJ/mol)
C=Cc1ccc2[nH+]c(C(C)(C)C)[nH]c2c1,N,986

C=Cc1ccc2nc(C(F)(F)F)[nH]c2c1:

ion formed,atom,proton affinity (kJ/mol)
C=Cc1ccc2[nH+]c(C(F)(F)F)[nH]c2c1,N,914

C=Cc1ccc2nc(C(N)=O)[nH]c2c1:

ion formed,atom,proton affinity (kJ/mol)
C=Cc1ccc2[nH+]c(C(N)=O)[nH]c2c1,N,918
C=Cc1ccc2nc(C(N)=[OH+])[nH]c2c1,O,872

C=Cc1ccc2nc(C)[nH]c2c1:

ion formed,atom,proton affinity (kJ/mol)
C=Cc1ccc2[nH+]c(C)[nH]c2c1,N,972

C=Cc1ccc2nc(C3CC3)[nH]c2c1:

ion formed,atom,proton affinity (kJ/mol)
C=Cc1ccc2[nH+]c(C3CC3)[nH]c2c1,N,978